Computed enthalpies of isomers of C17H25NO2S (gas phase, 298.15 K, machine-learned potential, ±0.013 eV)

isomer,ΔH relative to the lowest isomer listed (eV)
O=S(=O)(Nc1ccccc1)[C@H]1CC[C@@H]2CCCCC[C@@H]2C1,0.000
O=S(=O)(Nc1ccccc1)[C@H]1CC[C@@H]2CCCCC[C@H]2C1,0.018
O=S(=O)(Nc1ccccc1)[C@H]1CC[C@H]2CCCCC[C@H]2C1,0.023
O=S(=O)(Nc1ccccc1)[C@H]1CC[C@H]2CCCCC[C@@H]2C1,0.066